**Reaction enthalpies from bond strengths (computed, isolated molecules, 298.15 K, bond dissociation enthalpies in kJ/mol, from a machine-learned potential, ±3 kJ/mol)**

COC(=O)C1CCC(C#N)C(C(=O)O)C1 + OO -> COO + N#CC1CCC(C(=O)O)CC1C(=O)O
Broken: O-C in COC(=O)C1CCC(C#N)C(C(=O)O)C1 420.8, O-O in OO 209.5
Formed: O-O in COO 184.3, C-O in N#CC1CCC(C(=O)O)CC1C(=O)O 457.0
ΔH = 630.3 - 641.3 = -11.0 kJ/mol